Calculated bonds broken and formed (gas phase, 298.15 K, bond dissociation enthalpies in kJ/mol, machine-learned potential, ±2 kJ/mol)

CCC[Si](C)(C)C + F -> CCF + C[Si](C)(C)C
Broken: C-C in CCC[Si](C)(C)C 358.0, F-H in F 570.3
Formed: C-F in CCF 473.2, C-H in C[Si](C)(C)C 424.1
ΔH = 928.3 - 897.3 = 31.0 kJ/mol

CCCc1ccc(C(F)(F)F)cc1 + ClCl -> FC(F)(F)c1ccc(CCCCl)cc1 + Cl
Broken: C-H in CCCc1ccc(C(F)(F)F)cc1 425.2, Cl-Cl in ClCl 242.0
Formed: C-Cl in FC(F)(F)c1ccc(CCCCl)cc1 359.2, H-Cl in Cl 431.1
ΔH = 667.2 - 790.3 = -123.1 kJ/mol

CCCc1ccc(C)cc1 + C -> Cc1ccc(C)cc1 + CCC
Broken: C-C in CCCc1ccc(C)cc1 430.4, C-H in C 438.0
Formed: C-C in Cc1ccc(C)cc1 431.9, C-H in CCC 424.1
ΔH = 868.4 - 856.0 = 12.4 kJ/mol